## Effects of one substituent (calculated, gas phase, 298.15 K, from a machine-learned potential, ±0.6 kcal/mol)

### Bond dissociation enthalpy

| substituent | molecule | product | bond dissociation enthalpy (kcal/mol) |
| --- | --- | --- | --- |
| ethyl | CCc1ccc(-c2ccccc2)o1 | CCc1c[c]c(-c2ccccc2)o1 + [H] | 119.4 |
| acetoxy | CC(=O)Oc1ccc(-c2ccccc2)o1 | CC(=O)Oc1c[c]c(-c2ccccc2)o1 + [H] | 119.5 |
| phenyl | c1ccc(-c2ccc(-c3ccccc3)o2)cc1 | [c]1cc(-c2ccccc2)oc1-c1ccccc1 + [H] | 119.6 |
| nitroamino | O=[N+]([O-])Nc1ccc(-c2ccccc2)o1 | O=[N+]([O-])Nc1c[c]c(-c2ccccc2)o1 + [H] | 120.0 |
| fluoro | Fc1ccc(-c2ccccc2)o1 | Fc1c[c]c(-c2ccccc2)o1 + [H] | 119.7 |
| dimethoxyphosphoryl | COP(=O)(OC)c1ccc(-c2ccccc2)o1 | COP(=O)(OC)c1c[c]c(-c2ccccc2)o1 + [H] | 119.8 |
| formyl | O=Cc1ccc(-c2ccccc2)o1 | O=Cc1c[c]c(-c2ccccc2)o1 + [H] | 119.7 |
| mercapto | Sc1ccc(-c2ccccc2)o1 | Sc1c[c]c(-c2ccccc2)o1 + [H] | 119.4 |
| benzyl | c1ccc(Cc2ccc(-c3ccccc3)o2)cc1 | [c]1cc(Cc2ccccc2)oc1-c1ccccc1 + [H] | 119.4 |
| methylthio | CSc1ccc(-c2ccccc2)o1 | CSc1c[c]c(-c2ccccc2)o1 + [H] | 119.3 |
| hydroxy | Oc1ccc(-c2ccccc2)o1 | Oc1c[c]c(-c2ccccc2)o1 + [H] | 119.4 |
| tert-butyl | CC(C)(C)c1ccc(-c2ccccc2)o1 | CC(C)(C)c1c[c]c(-c2ccccc2)o1 + [H] | 119.3 |

| substituent | molecule | product | bond dissociation enthalpy (kcal/mol) |
| --- | --- | --- | --- |
| hydroxy | C#CCCCCO | C#CCCC[CH]O + [H] | 95.1 |
| methoxy | C#CCCCCOC | C#CCCC[CH]OC + [H] | 95.1 |
| methylsulfonyl | C#CCCCCS(C)(=O)=O | C#CCCC[CH]S(C)(=O)=O + [H] | 99.9 |
| acetamido | C#CCCCCNC(C)=O | C#CCCC[CH]NC(C)=O + [H] | 93.3 |
| dimethylamino | C#CCCCCN(C)C | C#CCCC[CH]N(C)C + [H] | 91.9 |
| benzyl | C#CCCCCCc1ccccc1 | C#CCCC[CH]Cc1ccccc1 + [H] | 99.4 |
| carboxy | C#CCCCCC(=O)O | C#CCCC[CH]C(=O)O + [H] | 94.5 |
| cyano | C#CCCCCC#N | C#CCCC[CH]C#N + [H] | 92.8 |
| fluoro | C#CCCCCF | C#CCCC[CH]F + [H] | 99.4 |
| trimethylsilyl | C#CCCCC[Si](C)(C)C | C#CCCC[CH][Si](C)(C)C + [H] | 97.3 |
| fluoromethyl | C#CCCCCCF | C#CCCC[CH]CF + [H] | 100.2 |
| isopropenyl | C#CCCCCC(=C)C | C#CCCC[CH]C(=C)C + [H] | 86.9 |
| nitro | C#CCCCC[N+](=O)[O-] | C#CCCC[CH][N+](=O)[O-] + [H] | 96.8 |
| methyl | C#CCCCCC | C#CCCC[CH]C + [H] | 98.7 |
| hydroxymethyl | C#CCCCCCO | C#CCCC[CH]CO + [H] | 98.2 |
| aminomethyl | C#CCCCCCN | C#CCCC[CH]CN + [H] | 99.1 |
| ethynyl | C#CCCCCC#C | C#C[CH]CCCC#C + [H] | 89.2 |
| methylthio | C#CCCCCSC | C#CCCC[CH]SC + [H] | 92.7 |
| H | C#CCCCC | C#CCCC[CH2] + [H] | 101.4 |

### Deprotonation enthalpy

| substituent | molecule | product | deprotonation enthalpy (kcal/mol) |
| --- | --- | --- | --- |
| methyl | Cc1cc2cccc(-c3ccccc3)c2[nH]1 | Cc1cc2cccc(-c3ccccc3)c2[n-]1 | 346.6 |
| methylthio | CSc1cc2cccc(-c3ccccc3)c2[nH]1 | CSc1cc2cccc(-c3ccccc3)c2[n-]1 | 340.7 |
| methoxy | COc1cc2cccc(-c3ccccc3)c2[nH]1 | COc1cc2cccc(-c3ccccc3)c2[n-]1 | 341.8 |
| ethyl | CCc1cc2cccc(-c3ccccc3)c2[nH]1 | CCc1cc2cccc(-c3ccccc3)c2[n-]1 | 345.9 |
| fluoro | Fc1cc2cccc(-c3ccccc3)c2[nH]1 | Fc1cc2cccc(-c3ccccc3)c2[n-]1 | 335.9 |
| formyl | O=Cc1cc2cccc(-c3ccccc3)c2[nH]1 | O=Cc1cc2cccc(-c3ccccc3)c2[n-]1 | 337.9 |
| ethynyl | C#Cc1cc2cccc(-c3ccccc3)c2[nH]1 | C#Cc1cc2cccc(-c3ccccc3)c2[n-]1 | 341.0 |
| cyclopropyl | c1ccc(-c2cccc3cc(C4CC4)[nH]c23)cc1 | c1ccc(-c2cccc3cc(C4CC4)[n-]c23)cc1 | 343.9 |
| vinyl | C=Cc1cc2cccc(-c3ccccc3)c2[nH]1 | C=Cc1cc2cccc(-c3ccccc3)c2[n-]1 | 343.5 |
| nitro | O=[N+]([O-])c1cc2cccc(-c3ccccc3)c2[nH]1 | O=[N+]([O-])c1cc2cccc(-c3ccccc3)c2[n-]1 | 330.4 |
| hydroxymethyl | OCc1cc2cccc(-c3ccccc3)c2[nH]1 | OCc1cc2cccc(-c3ccccc3)c2[n-]1 | 339.7 |
| cyano | N#Cc1cc2cccc(-c3ccccc3)c2[nH]1 | N#Cc1cc2cccc(-c3ccccc3)c2[n-]1 | 331.4 |
| carbamoyl | NC(=O)c1cc2cccc(-c3ccccc3)c2[nH]1 | NC(=O)c1cc2cccc(-c3ccccc3)c2[n-]1 | 336.4 |
| mercapto | Sc1cc2cccc(-c3ccccc3)c2[nH]1 | Sc1cc2cccc(-c3ccccc3)c2[n-]1 | 340.1 |
| amino | Nc1cc2cccc(-c3ccccc3)c2[nH]1 | Nc1cc2cccc(-c3ccccc3)c2[n-]1 | 343.4 |
| hydroxy | Oc1cc2cccc(-c3ccccc3)c2[nH]1 | Oc1cc2cccc(-c3ccccc3)c2[n-]1 | 338.8 |
| chloro | Clc1cc2cccc(-c3ccccc3)c2[nH]1 | Clc1cc2cccc(-c3ccccc3)c2[n-]1 | 336.7 |
| bromo | Brc1cc2cccc(-c3ccccc3)c2[nH]1 | Brc1cc2cccc(-c3ccccc3)c2[n-]1 | 336.2 |
| dimethylamino | CN(C)c1cc2cccc(-c3ccccc3)c2[nH]1 | CN(C)c1cc2cccc(-c3ccccc3)c2[n-]1 | 343.0 |
| aminomethyl | NCc1cc2cccc(-c3ccccc3)c2[nH]1 | NCc1cc2cccc(-c3ccccc3)c2[n-]1 | 344.1 |